## Geometry (calculated, gas phase, Å, at the energy minimum)

### C#Cc1cc(/C=N/O)ccc1NS(=O)(=O)c1cnns1, C11H8N4O3S2

Rotational constants (GHz): 0.494, 0.181, 0.174

28
C#Cc1cc(/C=N/O)ccc1NS(=O)(=O)c1cnns1 C11H8N4O3S2
H 5.6952 0.9491 -2.8462
H -2.6331 2.8682 2.2466
O -1.0663 -3.2254 0.5819
O 5.0441 1.5593 -2.4928
C 1.1784 1.4948 0.0755
H 2.9773 -1.2590 -0.7072
H 1.1978 -2.3240 0.6528
C 2.1859 -0.6611 -0.2799
C 0.1567 0.9026 0.8218
H 1.1635 2.5661 -0.0719
C 0.1733 -0.4843 1.0256
C -0.9049 1.6865 1.3689
N -0.8504 -1.0782 1.8061
S -1.8718 -0.9891 -1.6841
H 3.1926 2.4712 -1.3854
N -4.1796 -0.1597 -1.3750
N -3.2275 -0.1688 -2.2439
H -1.3874 -0.4067 2.3451
C 2.1899 0.7242 -0.4856
C -1.8285 2.3029 1.8441
H -4.5910 -0.8682 0.5813
C -2.6080 -1.3391 -0.2038
C 3.2309 1.3910 -1.2676
S -1.8606 -2.1864 1.1348
N 4.1730 0.7166 -1.8044
O -2.8743 -2.4203 2.1021
C 1.1952 -1.2594 0.4778
C -3.8703 -0.8028 -0.2166

### C#Cc1cc(/C=N\O)ccc1NS(=O)(=O)c1cnns1, C11H8N4O3S2

Rotational constants (GHz): 0.491, 0.201, 0.187

28
C#Cc1cc(/C=N\O)ccc1NS(=O)(=O)c1cnns1 C11H8N4O3S2
N -2.5804 3.3531 -2.1362
H -2.5438 0.9001 -0.4779
C -1.4335 3.2400 -1.5759
H 2.1395 1.7573 0.8804
H 1.7378 -4.2057 0.6823
C 1.1226 1.5738 0.5709
H 0.4646 -1.1282 2.3404
N 1.1053 -0.4807 1.8925
S 1.5657 -1.4664 -1.5561
C -0.8615 2.2318 -0.6782
C -1.5256 1.1005 -0.1963
C -2.0391 -1.9925 1.5194
N 1.0827 -2.9426 -2.2000
O -3.4542 2.3108 -1.8282
H 0.9882 3.3226 -0.6386
C 1.8973 -2.1539 -0.0480
N 1.1686 -3.8965 -1.3380
C 0.4657 2.4456 -0.2806
C 0.4605 0.4407 1.0306
H -4.2395 2.5553 -2.3227
O 3.3948 -0.3296 0.9472
C 1.6178 -3.4947 -0.1179
C -0.8680 0.2013 0.6443
S 2.4398 -1.2893 1.3755
C -1.5302 -0.9773 1.1078
O 2.7159 -2.2595 2.3752
H -2.5125 -2.8792 1.8634
H -0.7786 4.0631 -1.8355